**Conformers (calculated, gas phase, atoms numbered as in the SMILES, hydrogens last, from a machine-learned potential, ±0.1 kcal/mol)**

C=C[C@H](NC(C)=O)OC/C=C\c1ccc(N)cc1:

conformer: shape | energy above the lowest (kcal/mol)
1: C1-C2-C3-N4 -19°; C2-C3-N4-C5 137°; C3-N4-C5-C6 175°; C2-C3-O8-C9 -166°; C3-O8-C9-C10 -179° | 0.00
2: C1-C2-C3-N4 -19°; C2-C3-N4-C5 135°; C3-N4-C5-C6 179°; C2-C3-O8-C9 -167°; C3-O8-C9-C10 -178° | 0.09
3: C1-C2-C3-N4 -106°; C2-C3-N4-C5 94°; C3-N4-C5-C6 -178°; C2-C3-O8-C9 -163°; C3-O8-C9-C10 79° | 0.56
4: C1-C2-C3-N4 -114°; C2-C3-N4-C5 139°; C3-N4-C5-C6 171°; C2-C3-O8-C9 -175°; C3-O8-C9-C10 -93° | 1.37
5: C1-C2-C3-N4 -121°; C2-C3-N4-C5 -54°; C3-N4-C5-C6 -164°; C2-C3-O8-C9 -76°; C3-O8-C9-C10 -68° | 2.40

C=C[C@]12CCCS[C@]1(S(N)(=O)=O)c1c(ccn1C#CN(C)O)C2:

1: C1-C2-C3-C4 -63°; S7-C8-S9-N10 -63°; C8-S9-N10-H33 -72°; C19-N20-O22-H40 -118°; C2 on C3 axial; C23 on C3 equatorial; S9 on C8 axial; C13 on C8 equatorial | 0.00
2: C1-C2-C3-C4 -60°; S7-C8-S9-N10 -68°; C8-S9-N10-H33 95°; C19-N20-O22-H40 114°; C2 on C3 axial; C23 on C3 equatorial; S9 on C8 axial; C13 on C8 equatorial | 1.16
3: C1-C2-C3-C4 140°; S7-C8-S9-N10 -65°; C8-S9-N10-H33 -72°; C19-N20-O22-H40 -117°; C2 on C3 axial; C23 on C3 equatorial; S9 on C8 axial; C13 on C8 equatorial | 1.24
4: C1-C2-C3-C4 -62°; S7-C8-S9-N10 -66°; C8-S9-N10-H33 100°; C19-N20-O22-H40 -114°; C2 on C3 axial; C23 on C3 equatorial; S9 on C8 axial; C13 on C8 equatorial | 2.03
5: C1-C2-C3-C4 -63°; S7-C8-S9-N10 -66°; C8-S9-N10-H33 102°; C19-N20-O22-H40 -112°; C2 on C3 axial; C23 on C3 equatorial; S9 on C8 axial; C13 on C8 equatorial | 2.06

C=C[C@]12CCCS[C@@]1(S(N)(=O)=O)c1c(ccn1C#CN(C)O)C2:

1: C1-C2-C3-C4 -128°; S7-C8-S9-N10 41°; C8-S9-N10-H33 -58°; C19-N20-O22-H40 100°; C2 on C3 equatorial; C23 on C3 axial; S9 on C8 axial; C13 on C8 equatorial | 0.00
2: C1-C2-C3-C4 -128°; S7-C8-S9-N10 41°; C8-S9-N10-H33 -56°; C19-N20-O22-H40 -114°; C2 on C3 equatorial; C23 on C3 axial; S9 on C8 axial; C13 on C8 equatorial | 0.10
3: C1-C2-C3-C4 -136°; S7-C8-S9-N10 153°; C8-S9-N10-H33 52°; C19-N20-O22-H40 83°; C2 on C3 equatorial; C23 on C3 axial; S9 on C8 axial; C13 on C8 equatorial; hydrogen bond O22-H···O11 2.09 Å | 0.48
4: C1-C2-C3-C4 0°; S7-C8-S9-N10 42°; C8-S9-N10-H33 -103°; C19-N20-O22-H40 -100°; C2 on C3 equatorial; C23 on C3 axial; S9 on C8 axial; C13 on C8 equatorial; hydrogen bond N10-H···O22 2.13 Å | 1.48
5: C1-C2-C3-C4 -104°; S7-C8-S9-N10 -177°; C8-S9-N10-H33 -123°; C19-N20-O22-H40 -108° | 2.06

CC(C)/C=N/O:

1: C1-C2-C4-N5 119°; C4-N5-O6-H15 180° | 0.00
2: C1-C2-C4-N5 -1°; C4-N5-O6-H15 -179° | 0.24

C#CC[C@H](N)CN(C)C:

1: C2-C3-C4-N5 -64°; C3-C4-N5-H14 -171°; C3-C4-C6-N7 179°; C4-C6-N7-C8 73° | 0.00
2: C2-C3-C4-N5 -175°; C3-C4-N5-H14 -166°; C3-C4-C6-N7 179°; C4-C6-N7-C8 -164° | 0.29
3: C2-C3-C4-N5 61°; C3-C4-N5-H14 -53°; C3-C4-C6-N7 178°; C4-C6-N7-C8 -167° | 0.57
4: C2-C3-C4-N5 -59°; C3-C4-N5-H14 58°; C3-C4-C6-N7 -53°; C4-C6-N7-C8 -68° | 1.05
5: C2-C3-C4-N5 57°; C3-C4-N5-H14 63°; C3-C4-C6-N7 -54°; C4-C6-N7-C8 167° | 1.05

CC(C)c1nc(Cl)c(CNc2ncn(C)n2)c(C(=O)O)n1:

1: C1-C2-C4-N5 -125°; C6-C8-C9-N10 117°; C8-C9-N10-C11 -59°; C9-N10-C11-N12 166°; C8-C17-C18-O19 0°; hydrogen bond N10-H···O19 2.17 Å; hydrogen bond O20-H···N21 1.90 Å | 0.00
2: C1-C2-C4-N5 -102°; C6-C8-C9-N10 117°; C8-C9-N10-C11 -59°; C9-N10-C11-N12 166°; C8-C17-C18-O19 0°; hydrogen bond N10-H···O19 2.17 Å; hydrogen bond O20-H···N21 1.90 Å | 0.02
3: C1-C2-C4-N5 60°; C6-C8-C9-N10 105°; C8-C9-N10-C11 -134°; C9-N10-C11-N12 -161°; C8-C17-C18-O19 5°; hydrogen bond N10-H···O19 2.25 Å; hydrogen bond O20-H···N21 1.92 Å | 1.38
4: C1-C2-C4-N5 -65°; C6-C8-C9-N10 -65°; C8-C9-N10-C11 -59°; C9-N10-C11-N12 -19°; C8-C17-C18-O19 19°; hydrogen bond O20-H···N21 1.96 Å | 1.43
5: C1-C2-C4-N5 -113°; C6-C8-C9-N10 -69°; C8-C9-N10-C11 -78°; C9-N10-C11-N12 -159°; C8-C17-C18-O19 22°; hydrogen bond O20-H···N21 1.95 Å | 1.79